Computed bond dissociation enthalpies (isolated molecules, 298.15 K, some bonds left out, machine-learned potential, ±0.5 kcal/mol)

C=C(C)CC(=O)CO:

{"bond": "C-C", "radicals_formed": "[CH2]C(=C)C + O=[C]CO", "bond_dissociation_enthalpy_kcal_per_mol": 73.2}
{"bond": "C-H", "radicals_formed": "C=C(C)CC(=O)[CH]O + [H] (hydrogen atom)", "bond_dissociation_enthalpy_kcal_per_mol": 80.6}
{"bond": "C-H", "radicals_formed": "C=C(C)[CH]C(=O)CO + [H] (hydrogen atom)", "bond_dissociation_enthalpy_kcal_per_mol": 82.1}
{"bond": "C-C", "radicals_formed": "C=C(C)C[C]=O + [CH2]O", "bond_dissociation_enthalpy_kcal_per_mol": 82.2}
{"bond": "C-H", "radicals_formed": "[CH2]C(=C)CC(=O)CO + [H] (hydrogen atom)", "bond_dissociation_enthalpy_kcal_per_mol": 88.7}
{"bond": "C-O", "radicals_formed": "[CH2]C(=O)CC(=C)C + [OH] (hydroxyl radical)", "bond_dissociation_enthalpy_kcal_per_mol": 89.9}
{"bond": "C-C", "radicals_formed": "C=[C]C + [CH2]C(=O)CO", "bond_dissociation_enthalpy_kcal_per_mol": 92.5}
{"bond": "C-C", "radicals_formed": "C=[C]CC(=O)CO + [CH3] (methyl radical)", "bond_dissociation_enthalpy_kcal_per_mol": 100.3}
{"bond": "O-H", "radicals_formed": "C=C(C)CC(=O)C[O] + [H] (hydrogen atom)", "bond_dissociation_enthalpy_kcal_per_mol": 107.5}
{"bond": "C-H", "radicals_formed": "[CH]=C(C)CC(=O)CO + [H] (hydrogen atom)", "bond_dissociation_enthalpy_kcal_per_mol": 111.9}

NC#CCCC(=O)O:

{"bond": "C-C", "radicals_formed": "[CH2]C#CN + [CH2]C(=O)O", "bond_dissociation_enthalpy_kcal_per_mol": 73.3}
{"bond": "N-H", "radicals_formed": "[NH]C#CCCC(=O)O + [H] (hydrogen atom)", "bond_dissociation_enthalpy_kcal_per_mol": 85.5}
{"bond": "C-H", "radicals_formed": "NC#C[CH]CC(=O)O + [H] (hydrogen atom)", "bond_dissociation_enthalpy_kcal_per_mol": 88.2}
{"bond": "C-C", "radicals_formed": "[CH2]CC#CN + O=[C]O", "bond_dissociation_enthalpy_kcal_per_mol": 93.9}
{"bond": "C-H", "radicals_formed": "NC#CC[CH]C(=O)O + [H] (hydrogen atom)", "bond_dissociation_enthalpy_kcal_per_mol": 95.0}
{"bond": "C-C", "radicals_formed": "[C]#CN + [CH2]CC(=O)O", "bond_dissociation_enthalpy_kcal_per_mol": 108.6}
{"bond": "C-O", "radicals_formed": "NC#CCC[C]=O + [OH] (hydroxyl radical)", "bond_dissociation_enthalpy_kcal_per_mol": 109.2}
{"bond": "O-H", "radicals_formed": "NC#CCCC([O])=O + [H] (hydrogen atom)", "bond_dissociation_enthalpy_kcal_per_mol": 110.0}
{"bond": "C-N", "radicals_formed": "[NH2] (amino radical) + [C]#CCCC(=O)O", "bond_dissociation_enthalpy_kcal_per_mol": 119.6}

C=CC(C)CC#N:

{"bond": "C-C", "radicals_formed": "C=C[CH]C + [CH2]C#N", "bond_dissociation_enthalpy_kcal_per_mol": 67.9}
{"bond": "C-C", "radicals_formed": "C=C[CH]CC#N + [CH3] (methyl radical)", "bond_dissociation_enthalpy_kcal_per_mol": 76.5}
{"bond": "C-H", "radicals_formed": "C=C[C](C)CC#N + [H] (hydrogen atom)", "bond_dissociation_enthalpy_kcal_per_mol": 84.6}
{"bond": "C-H", "radicals_formed": "C=CC(C)[CH]C#N + [H] (hydrogen atom)", "bond_dissociation_enthalpy_kcal_per_mol": 93.5}
{"bond": "C-C", "radicals_formed": "[CH]=C (vinyl radical) + C[CH]CC#N", "bond_dissociation_enthalpy_kcal_per_mol": 100.2}
{"bond": "C-H", "radicals_formed": "[CH2]C(C=C)CC#N + [H] (hydrogen atom)", "bond_dissociation_enthalpy_kcal_per_mol": 102.4}
{"bond": "C-H", "radicals_formed": "C=[C]C(C)CC#N + [H] (hydrogen atom)", "bond_dissociation_enthalpy_kcal_per_mol": 108.4}
{"bond": "C-H", "radicals_formed": "[CH]=CC(C)CC#N + [H] (hydrogen atom)", "bond_dissociation_enthalpy_kcal_per_mol": 111.1}
{"bond": "C-C", "radicals_formed": "[CH2]C(C)C=C + [C]#N", "bond_dissociation_enthalpy_kcal_per_mol": 121.7}

NC1CCC(CCO)C1:

{"bond": "C-N", "radicals_formed": "[NH2] (amino radical) + OCCC1C[CH]CC1", "bond_dissociation_enthalpy_kcal_per_mol": 85.8}
{"bond": "C-C", "radicals_formed": "NC1C[CH]CC1 + [CH2]CO", "bond_dissociation_enthalpy_kcal_per_mol": 88.4}
{"bond": "C-C", "radicals_formed": "[CH2]C1CCC(N)C1 + [CH2]O", "bond_dissociation_enthalpy_kcal_per_mol": 88.5}
{"bond": "C-H", "radicals_formed": "NC1CC[C](CCO)C1 + [H] (hydrogen atom)", "bond_dissociation_enthalpy_kcal_per_mol": 92.6}
{"bond": "C-H", "radicals_formed": "N[C]1CCC(CCO)C1 + [H] (hydrogen atom)", "bond_dissociation_enthalpy_kcal_per_mol": 92.6}
{"bond": "C-H", "radicals_formed": "NC1CCC(C[CH]O)C1 + [H] (hydrogen atom)", "bond_dissociation_enthalpy_kcal_per_mol": 93.6}
{"bond": "C-O", "radicals_formed": "[CH2]CC1CCC(N)C1 + [OH] (hydroxyl radical)", "bond_dissociation_enthalpy_kcal_per_mol": 96.2}
{"bond": "C-H", "radicals_formed": "NC1C[CH]C(CCO)C1 + [H] (hydrogen atom)", "bond_dissociation_enthalpy_kcal_per_mol": 97.2}
{"bond": "C-H", "radicals_formed": "NC1[CH]C(CCO)CC1 + [H] (hydrogen atom)", "bond_dissociation_enthalpy_kcal_per_mol": 97.4}
{"bond": "C-H", "radicals_formed": "NC1CCC([CH]CO)C1 + [H] (hydrogen atom)", "bond_dissociation_enthalpy_kcal_per_mol": 98.7}
{"bond": "C-H", "radicals_formed": "NC1[CH]CC(CCO)C1 + [H] (hydrogen atom)", "bond_dissociation_enthalpy_kcal_per_mol": 99.4}
{"bond": "N-H", "radicals_formed": "[NH]C1CCC(CCO)C1 + [H] (hydrogen atom)", "bond_dissociation_enthalpy_kcal_per_mol": 100.9}
{"bond": "O-H", "radicals_formed": "NC1CCC(CC[O])C1 + [H] (hydrogen atom)", "bond_dissociation_enthalpy_kcal_per_mol": 107.2}

CC(=O)NCNCS:

{"bond": "C-N", "radicals_formed": "CC(=O)NC[NH] + [CH2]S", "bond_dissociation_enthalpy_kcal_per_mol": 80.5}
{"bond": "C-N", "radicals_formed": "[CH2]NC(C)=O + [NH]CS", "bond_dissociation_enthalpy_kcal_per_mol": 81.3}
{"bond": "S-H", "radicals_formed": "CC(=O)NCNC[S] + [H] (hydrogen atom)", "bond_dissociation_enthalpy_kcal_per_mol": 88.8}
{"bond": "C-C", "radicals_formed": "[CH3] (methyl radical) + O=[C]NCNCS", "bond_dissociation_enthalpy_kcal_per_mol": 88.9}
{"bond": "C-N", "radicals_formed": "CC([NH])=O + [CH2]NCS", "bond_dissociation_enthalpy_kcal_per_mol": 92.1}
{"bond": "C-H", "radicals_formed": "CC(=O)NCN[CH]S + [H] (hydrogen atom)", "bond_dissociation_enthalpy_kcal_per_mol": 92.9}
{"bond": "C-H", "radicals_formed": "CC(=O)N[CH]NCS + [H] (hydrogen atom)", "bond_dissociation_enthalpy_kcal_per_mol": 95.1}
{"bond": "N-H", "radicals_formed": "CC(=O)NC[N]CS + [H] (hydrogen atom)", "bond_dissociation_enthalpy_kcal_per_mol": 98.4}
{"bond": "C-H", "radicals_formed": "[CH2]C(=O)NCNCS + [H] (hydrogen atom)", "bond_dissociation_enthalpy_kcal_per_mol": 98.5}
{"bond": "C-N", "radicals_formed": "C[C]=O (acetyl radical) + [NH]CNCS", "bond_dissociation_enthalpy_kcal_per_mol": 98.8}
{"bond": "N-H", "radicals_formed": "CC(=O)[N]CNCS + [H] (hydrogen atom)", "bond_dissociation_enthalpy_kcal_per_mol": 110.5}

COC=CCSC:

{"bond": "C-S", "radicals_formed": "[CH2]C=COC + C[S]", "bond_dissociation_enthalpy_kcal_per_mol": 58.9}
{"bond": "C-O", "radicals_formed": "[CH3] (methyl radical) + CSCC=C[O]", "bond_dissociation_enthalpy_kcal_per_mol": 60.1}
{"bond": "C-S", "radicals_formed": "COC=CC[S] + [CH3] (methyl radical)", "bond_dissociation_enthalpy_kcal_per_mol": 74.8}
{"bond": "C-H", "radicals_formed": "COC=C[CH]SC + [H] (hydrogen atom)", "bond_dissociation_enthalpy_kcal_per_mol": 83.5}
{"bond": "C-H", "radicals_formed": "[CH2]SCC=COC + [H] (hydrogen atom)", "bond_dissociation_enthalpy_kcal_per_mol": 93.8}
{"bond": "C-C", "radicals_formed": "[CH]=COC + [CH2]SC", "bond_dissociation_enthalpy_kcal_per_mol": 94.9}
{"bond": "C-H", "radicals_formed": "[CH2]OC=CCSC + [H] (hydrogen atom)", "bond_dissociation_enthalpy_kcal_per_mol": 98.4}
{"bond": "C-O", "radicals_formed": "C[O] (methoxy radical) + [CH]=CCSC", "bond_dissociation_enthalpy_kcal_per_mol": 100.7}
{"bond": "C-H", "radicals_formed": "CO[C]=CCSC + [H] (hydrogen atom)", "bond_dissociation_enthalpy_kcal_per_mol": 109.4}
{"bond": "C-H", "radicals_formed": "COC=[C]CSC + [H] (hydrogen atom)", "bond_dissociation_enthalpy_kcal_per_mol": 110.9}

CC(=O)C1COC(C)C1:

{"bond": "C-C", "radicals_formed": "C[C]=O (acetyl radical) + CC1C[CH]CO1", "bond_dissociation_enthalpy_kcal_per_mol": 81.2}
{"bond": "C-C", "radicals_formed": "[CH3] (methyl radical) + CC1CC([C]=O)CO1", "bond_dissociation_enthalpy_kcal_per_mol": 84.7}
{"bond": "C-C", "radicals_formed": "CC(=O)C1C[CH]OC1 + [CH3] (methyl radical)", "bond_dissociation_enthalpy_kcal_per_mol": 87.0}
{"bond": "C-H", "radicals_formed": "CC(=O)[C]1COC(C)C1 + [H] (hydrogen atom)", "bond_dissociation_enthalpy_kcal_per_mol": 88.3}
{"bond": "C-H", "radicals_formed": "CC(=O)C1[CH]OC(C)C1 + [H] (hydrogen atom)", "bond_dissociation_enthalpy_kcal_per_mol": 92.4}
{"bond": "C-H", "radicals_formed": "C[C]1CC(C(C)=O)CO1 + [H] (hydrogen atom)", "bond_dissociation_enthalpy_kcal_per_mol": 93.4}
{"bond": "C-H", "radicals_formed": "[CH2]C(=O)C1COC(C)C1 + [H] (hydrogen atom)", "bond_dissociation_enthalpy_kcal_per_mol": 96.1}
{"bond": "C-H", "radicals_formed": "CC(=O)C1[CH]C(C)OC1 + [H] (hydrogen atom)", "bond_dissociation_enthalpy_kcal_per_mol": 98.4}
{"bond": "C-H", "radicals_formed": "[CH2]C1CC(C(C)=O)CO1 + [H] (hydrogen atom)", "bond_dissociation_enthalpy_kcal_per_mol": 102.9}

CCCC(=O)N=CCO:

{"bond": "C-C", "radicals_formed": "[CH2]CC + O=[C]N=CCO", "bond_dissociation_enthalpy_kcal_per_mol": 74.4}
{"bond": "C-H", "radicals_formed": "CCCC(=O)N=C[CH]O + [H] (hydrogen atom)", "bond_dissociation_enthalpy_kcal_per_mol": 76.2}
{"bond": "C-N", "radicals_formed": "CCC[C]=O + [N]=CCO", "bond_dissociation_enthalpy_kcal_per_mol": 79.3}
{"bond": "C-O", "radicals_formed": "[CH2]C=NC(=O)CCC + [OH] (hydroxyl radical)", "bond_dissociation_enthalpy_kcal_per_mol": 84.0}
{"bond": "C-C", "radicals_formed": "[CH2]C (ethyl radical) + [CH2]C(=O)N=CCO", "bond_dissociation_enthalpy_kcal_per_mol": 84.1}
{"bond": "C-C", "radicals_formed": "[CH3] (methyl radical) + [CH2]CC(=O)N=CCO", "bond_dissociation_enthalpy_kcal_per_mol": 89.6}
{"bond": "C-C", "radicals_formed": "[CH]=NC(=O)CCC + [CH2]O", "bond_dissociation_enthalpy_kcal_per_mol": 90.1}
{"bond": "C-H", "radicals_formed": "CC[CH]C(=O)N=CCO + [H] (hydrogen atom)", "bond_dissociation_enthalpy_kcal_per_mol": 92.2}
{"bond": "C-H", "radicals_formed": "C[CH]CC(=O)N=CCO + [H] (hydrogen atom)", "bond_dissociation_enthalpy_kcal_per_mol": 99.2}
{"bond": "C-H", "radicals_formed": "CCCC(=O)N=[C]CO + [H] (hydrogen atom)", "bond_dissociation_enthalpy_kcal_per_mol": 99.8}
{"bond": "C-H", "radicals_formed": "[CH2]CCC(=O)N=CCO + [H] (hydrogen atom)", "bond_dissociation_enthalpy_kcal_per_mol": 101.6}
{"bond": "O-H", "radicals_formed": "CCCC(=O)N=CC[O] + [H] (hydrogen atom)", "bond_dissociation_enthalpy_kcal_per_mol": 108.7}